Calculated bonds broken and formed (gas phase, 298.15 K, bond dissociation enthalpies in kcal/mol, machine-learned potential, ±0.5 kcal/mol)

C=Cc1cc(SC)no1 + bromine (BrBr) → C=CBr + CSc1cc(Br)on1: ΔH 6.2 kcal/mol
  broken: C-C in C=Cc1cc(SC)no1 124.2, Br-Br in bromine (BrBr) 46.0
  formed: C-Br in C=CBr 79.8, C-Br in CSc1cc(Br)on1 84.2